Acidities (computed, gas phase, 298.15 K, from a machine-learned potential, ±0.5 kcal/mol)

CC(C)c1ncc(C(=O)O)cn1

| ion formed | atom | deprotonation enthalpy (kcal/mol) |
| --- | --- | --- |
| CC(C)c1ncc(C(=O)[O-])cn1 | O | 331.8 |

COc1ccc2cccc(OC(C)=O)c2c1

| ion formed | atom | deprotonation enthalpy (kcal/mol) |
| --- | --- | --- |
| [CH2-]C(=O)Oc1cccc2ccc(OC)cc12 | C | 359.5 |

CC(=O)Nc1ccc2cc(C(=O)O)oc2c1

| ion formed | atom | deprotonation enthalpy (kcal/mol) |
| --- | --- | --- |
| CC(=O)Nc1ccc2cc(C(=O)[O-])oc2c1 | O | 334.7 |
| CC(=O)[N-]c1ccc2cc(C(=O)O)oc2c1 | N | 337.8 |
| [CH2-]C(=O)Nc1ccc2cc(C(=O)O)oc2c1 | C | 360.2 |

CC(=O)CSCN(C)C

| ion formed | atom | deprotonation enthalpy (kcal/mol) |
| --- | --- | --- |
| CC(=O)[CH-]SCN(C)C | C | 355.0 |
| [CH2-]C(=O)CSCN(C)C | C | 360.0 |

ethynylcyclopentane, C#CC1CCCC1

| ion formed | atom | deprotonation enthalpy (kcal/mol) |
| --- | --- | --- |
| [C-]#CC1CCCC1 | C | 379.8 |

C1CC2OCNC2N1

| ion formed | atom | deprotonation enthalpy (kcal/mol) |
| --- | --- | --- |
| C1CC2OC[N-]C2N1 | N | 378.8 |
| C1CC2OCNC2[N-]1 | N | 381.5 |

Cc1cc(N(C)CO)cc2c1CCCC2

| ion formed | atom | deprotonation enthalpy (kcal/mol) |
| --- | --- | --- |
| Cc1cc(N(C)C[O-])cc2c1CCCC2 | O | 365.0 |